Calculated positions (Å) and forces (eV/Å, ±0.009), distorted molecules. Atoms in the order of the SMILES, hydrogens last

**FC(F)(F)c1ccc([C@H]2CC[C@@H](CCl)C2)cc1**

Energy above the relaxed shape: 0.463 eV

atom x y z Fx Fy Fz
F1 4.129 -3.074 -1.515 0.257 -0.090 0.249
C2 2.912 -3.439 -1.880 -0.210 -1.293 -1.846
F3 2.935 -3.614 -3.244 0.149 0.339 0.848
F4 2.664 -4.675 -1.400 0.325 0.297 0.305
C5 1.875 -2.483 -1.485 -1.768 1.506 -0.477
C6 1.859 -2.006 -0.178 -2.331 1.625 -1.806
C7 0.870 -1.042 0.191 1.615 -1.373 0.939
C8 -0.091 -0.607 -0.683 0.479 -0.266 -0.394
C9 -1.082 0.402 -0.263 -1.910 0.378 -0.077
C10 -1.894 0.033 1.039 1.237 -1.054 0.115
C11 -1.681 1.180 1.992 0.249 0.999 0.515
C12 -1.406 2.384 1.080 -0.779 0.899 0.522
C13 -0.792 3.617 1.771 0.665 -1.491 0.320
Cl14 -1.873 4.321 2.981 -0.302 0.074 0.269
C15 -0.481 1.786 0.047 0.042 0.005 -0.312
C16 -0.049 -1.095 -1.993 0.478 -0.339 0.572
C17 0.884 -2.005 -2.432 1.516 -0.925 1.472
H18 2.609 -2.260 0.481 1.369 -0.656 1.422
H19 0.906 -0.708 1.232 -0.161 0.088 -0.389
H20 -1.861 0.499 -1.062 0.799 0.104 0.385
H21 -1.475 -0.904 1.464 -0.499 0.422 -0.241
H22 -2.947 -0.120 0.839 -0.117 -0.038 -0.196
H23 -0.804 1.053 2.638 0.104 -0.219 -0.234
H24 -2.494 1.340 2.687 -0.352 0.073 -0.019
H25 -2.361 2.725 0.620 0.475 -0.316 0.097
H26 -0.603 4.404 1.057 0.354 0.064 -0.097
H27 0.130 3.278 2.326 -0.788 0.639 -0.720
H28 -0.407 2.395 -0.858 0.257 -0.058 0.129
H29 0.507 1.667 0.515 -0.085 0.021 -0.305
H30 -0.784 -0.750 -2.648 -1.014 0.462 -1.091
H31 0.899 -2.389 -3.441 -0.053 0.123 0.045

Bond to hydrogen, length, relaxed length, force on H away from its neighbour:
C6–H18 1.030 1.080 2.068
C7–H19 1.094 1.082 -0.349
C9–H20 1.120 1.091 -0.821
C10–H21 1.111 1.089 -0.636
C10–H22 1.083 1.090 0.155
C11–H23 1.097 1.094 -0.029
C11–H24 1.081 1.089 0.263
C12–H25 1.114 1.094 -0.544
C13–H26 1.079 1.087 0.173
C13–H27 1.128 1.088 -1.190
C15–H28 1.093 1.090 -0.122
C15–H29 1.100 1.094 -0.208
C16–H30 1.043 1.083 1.552
C17–H31 1.080 1.079 -0.087

**C=C[C@H](S/C=C/C(=O)O)B(O)O**

Energy above the relaxed shape: 6.559 eV

atom x y z Fx Fy Fz
C1 -0.066 2.429 0.733 11.554 -1.970 2.225
C2 0.958 1.459 0.078 -2.140 9.136 11.149
C3 0.508 0.870 -0.990 -1.730 -6.924 -4.395
S4 1.015 -1.081 -0.678 -1.418 1.169 -0.204
C5 -0.251 -1.365 0.536 1.634 1.105 -2.267
C6 -0.544 -2.604 0.880 0.936 -2.243 -1.534
C7 -1.366 -2.837 1.963 -6.146 -7.098 3.875
O8 -1.620 -4.142 2.358 1.683 6.968 -1.570
O9 -2.254 -1.856 2.397 7.062 2.364 -6.646
B10 1.119 1.295 -2.238 3.727 3.338 -8.740
O11 1.433 2.660 -2.580 -0.196 -0.089 5.439
O12 1.406 0.658 -3.547 -1.383 -3.220 4.865
H13 -0.947 2.539 0.401 -6.455 0.583 -2.528
H14 0.342 3.213 1.538 -1.036 -2.075 -1.801
H15 1.937 1.530 0.710 -1.560 -0.817 -2.187
H16 -0.543 0.936 -1.394 0.341 -0.110 1.433
H17 -0.724 -0.445 0.844 -0.030 -0.176 0.785
H18 -0.294 -3.604 0.329 0.228 2.328 1.156
H19 -2.771 -2.145 3.009 -4.753 -3.365 5.930
H20 1.534 3.152 -1.636 -0.560 -1.261 -3.377
H21 1.317 -0.337 -3.249 0.241 2.356 -1.609

Bond to hydrogen, length, relaxed length, force on H away from its neighbour:
C1–H13 0.948 1.083 6.953
C1–H14 1.195 1.080 -2.927
C2–H15 1.167 1.085 -2.542
C3–H16 1.128 1.096 -0.837
C5–H17 1.079 1.083 0.087
C6–H18 1.169 1.082 -2.488
O9–H19 0.852 0.964 8.288
O11–H20 1.069 0.960 -3.614
O12–H21 1.042 0.959 -2.729

**CC(=O)OOC(=O)C[N+](=O)[O-]**

Energy above the relaxed shape: 0.376 eV

atom x y z Fx Fy Fz
C1 -2.111 -1.010 -2.323 0.000 -0.018 -0.001
C2 -1.541 -0.197 -1.206 0.005 0.045 0.003
O3 -1.332 0.975 -1.175 -0.007 -0.032 -0.007
O4 -1.244 -1.054 -0.160 -0.008 -0.014 0.011
O5 -0.665 -0.318 0.920 0.012 0.011 -0.013
C6 0.645 -0.039 0.645 0.033 -0.128 -0.023
O7 1.259 -0.409 -0.299 -0.026 0.022 0.018
C8 1.133 0.861 1.758 1.757 -5.888 1.221
N9 2.619 0.811 1.786 0.044 -0.159 0.063
O10 3.115 -0.189 2.279 0.020 0.036 -0.020
O11 3.220 1.759 1.315 -0.056 0.010 0.001
H12 -1.295 -1.271 -2.995 -0.002 0.002 0.003
H13 -2.571 -1.923 -1.958 0.003 0.012 -0.003
H14 -2.830 -0.402 -2.861 0.000 0.001 -0.003
H15 0.867 1.760 1.576 -1.805 6.175 -1.238
H16 0.769 0.527 2.724 0.030 -0.075 -0.012

Bond to hydrogen, length, relaxed length, force on H away from its neighbour:
C1–H12 1.089 1.089 -0.004
C1–H13 1.086 1.086 -0.012
C1–H14 1.084 1.084 0.002
C8–H15 0.955 1.085 6.551
C8–H16 1.085 1.085 0.002

**CC(C)CC(=O)C[C@H](O)c1cccs1**

Energy above the relaxed shape: 1.046 eV

atom x y z Fx Fy Fz
C1 -2.538 -2.195 -1.520 -0.012 -0.019 0.015
C2 -2.957 -0.834 -0.979 0.027 0.004 -0.008
C3 -4.310 -0.922 -0.287 -0.014 0.000 0.032
C4 -1.909 -0.288 -0.019 -0.023 0.016 -0.003
C5 -0.597 0.091 -0.663 0.008 -0.014 0.008
O6 -0.500 0.281 -1.861 0.005 0.006 -0.017
C7 0.589 0.238 0.261 0.038 -0.014 0.010
C8 1.793 0.909 -0.399 -0.058 0.019 -0.028
O9 2.254 0.141 -1.493 0.016 -0.014 -0.005
C10 2.919 1.067 0.571 -0.262 0.279 -0.117
C11 3.226 2.160 1.331 -2.029 3.583 -0.298
C12 4.319 1.930 2.211 -0.013 0.267 0.107
C13 4.815 0.664 2.096 -0.062 0.021 -0.047
S14 3.968 -0.248 0.920 0.013 0.040 0.025
H15 -3.282 -2.578 -2.218 0.005 -0.001 -0.005
H16 -2.447 -2.916 -0.704 0.000 0.011 -0.010
H17 -1.584 -2.143 -2.042 -0.004 0.006 0.001
H18 -3.031 -0.138 -1.817 -0.001 0.004 -0.003
H19 -4.262 -1.600 0.568 0.000 0.014 -0.016
H20 -4.637 0.054 0.076 0.008 -0.019 -0.008
H21 -5.070 -1.301 -0.969 0.002 0.002 0.004
H22 -1.711 -0.999 0.788 0.002 -0.011 0.010
H23 -2.275 0.621 0.473 0.002 0.001 0.002
H24 0.876 -0.763 0.599 -0.014 0.009 -0.005
H25 0.282 0.789 1.154 0.000 0.003 -0.001
H26 1.494 1.910 -0.732 0.028 -0.022 0.029
H27 1.504 0.078 -2.096 -0.002 -0.003 0.000
H28 2.535 3.378 1.233 2.347 -4.180 0.322
H29 4.725 2.671 2.882 -0.003 -0.005 -0.001
H30 5.651 0.228 2.617 -0.001 0.016 0.009

Bond to hydrogen, length, relaxed length, force on H away from its neighbour:
C1–H15 1.090 1.090 0.000
C1–H16 1.093 1.093 -0.015
C1–H17 1.089 1.089 -0.004
C2–H18 1.092 1.092 0.005
C3–H19 1.092 1.092 -0.021
C3–H20 1.091 1.091 -0.022
C3–H21 1.089 1.089 -0.005
C4–H22 1.094 1.094 0.015
C4–H23 1.096 1.096 0.001
C7–H24 1.095 1.095 -0.013
C7–H25 1.093 1.093 0.001
C8–H26 1.096 1.096 -0.037
O9–H27 0.964 0.964 0.002
C11–H28 1.404 1.080 -4.805
C12–H29 1.079 1.079 -0.005
C13–H30 1.077 1.077 -0.003

**Nc1ccc(-c2ccnc(CC(=O)O)n2)cc1**

Energy above the relaxed shape: 3.083 eV

atom x y z Fx Fy Fz
N1 -1.966 4.029 2.814 0.039 -0.058 -0.002
C2 -1.443 2.904 2.195 -0.009 0.022 0.034
C3 -1.080 1.781 2.946 -0.004 0.007 0.020
C4 -0.616 0.638 2.320 0.010 -0.028 -0.054
C5 -0.492 0.575 0.928 0.019 0.112 -0.170
C6 -0.001 -0.628 0.242 -0.633 1.682 0.774
C7 0.163 -1.859 0.888 -2.817 7.253 3.377
C8 0.592 -2.622 0.006 2.738 -15.139 5.682
N9 0.923 -2.797 -1.162 0.763 2.306 -5.701
C10 0.727 -1.590 -1.703 0.264 1.129 -2.455
C11 0.994 -1.442 -3.175 -0.034 0.177 -0.040
C12 2.224 -2.140 -3.749 0.006 0.085 -0.063
O13 2.833 -1.668 -4.669 -0.034 -0.048 0.065
O14 2.546 -3.322 -3.220 -0.123 -0.024 0.181
N15 0.287 -0.511 -1.064 0.052 -0.106 -0.172
C16 -0.849 1.706 0.185 -0.008 0.040 0.005
C17 -1.320 2.848 0.803 -0.015 0.009 -0.028
H18 -1.726 4.142 3.783 -0.010 0.001 -0.017
H19 -1.890 4.884 2.292 -0.005 0.012 -0.003
H20 -1.163 1.810 4.025 -0.002 -0.002 -0.002
H21 -0.330 -0.203 2.934 0.004 -0.015 0.027
H22 -0.079 -1.999 1.928 0.197 -0.493 -0.248
H23 0.795 -3.890 0.579 -0.597 3.129 -1.010
H24 1.058 -0.390 -3.428 -0.001 0.012 -0.050
H25 0.138 -1.859 -3.714 0.008 0.006 0.017
H26 1.978 -3.477 -2.435 0.193 -0.086 -0.174
H27 -0.749 1.670 -0.890 -0.001 0.007 0.006
H28 -1.602 3.706 0.208 0.000 0.008 0.003

Bond to hydrogen, length, relaxed length, force on H away from its neighbour:
N1–H18 1.005 1.005 -0.019
N1–H19 1.005 1.005 0.011
C3–H20 1.083 1.083 -0.002
C4–H21 1.080 1.080 0.028
C7–H22 1.077 1.077 -0.220
C8–H23 1.406 1.082 -3.319
C11–H24 1.084 1.084 0.023
C11–H25 1.094 1.094 -0.017
O14–H26 0.981 0.981 -0.237
C16–H27 1.080 1.080 -0.006
C17–H28 1.082 1.082 0.005

**C/N=C(\CO)Cc1ccc(C#N)cc1**

Energy above the relaxed shape: 0.352 eV

atom x y z Fx Fy Fz
C1 -3.113 1.616 1.238 -0.301 1.854 0.829
N2 -1.839 1.091 1.706 -0.398 -0.944 -0.714
C3 -1.479 0.014 1.116 1.944 0.024 0.209
C4 -2.199 -0.665 -0.015 -1.987 0.074 0.572
O5 -1.636 -1.843 -0.499 0.123 -0.301 0.145
C6 -0.111 -0.579 1.505 -0.709 -0.018 -0.249
C7 0.945 -0.362 0.427 -1.041 0.552 0.946
C8 1.210 0.944 0.008 0.991 -0.450 -1.063
C9 2.190 1.135 -0.982 -1.306 2.470 0.549
C10 2.843 0.078 -1.525 1.659 -1.337 -1.333
C11 3.854 0.275 -2.556 -3.375 -0.450 3.352
N12 4.651 0.412 -3.336 2.989 0.521 -2.983
C13 2.606 -1.227 -1.107 -1.435 0.178 1.311
C14 1.631 -1.433 -0.109 0.990 0.074 -0.888
H15 -3.113 1.927 0.189 0.166 -0.187 0.016
H16 -3.289 2.540 1.836 -0.118 -0.635 -0.515
H17 -3.972 0.967 1.398 0.094 -0.291 0.046
H18 -2.410 0.038 -0.827 0.117 0.124 0.056
H19 -3.204 -0.948 0.392 0.658 0.175 -0.409
H20 -0.848 -1.598 -0.971 0.469 -0.086 -0.302
H21 0.183 -0.060 2.408 0.093 0.037 0.222
H22 -0.243 -1.648 1.721 0.191 0.258 -0.105
H23 0.686 1.804 0.379 -0.245 0.028 0.315
H24 2.376 2.168 -1.369 -0.058 -1.091 0.451
H25 3.098 -2.076 -1.507 0.556 -0.382 -0.459
H26 1.432 -2.426 0.254 -0.066 -0.195 -0.001

Bond to hydrogen, length, relaxed length, force on H away from its neighbour:
C1–H15 1.094 1.093 -0.068
C1–H16 1.115 1.085 -0.784
C1–H17 1.088 1.094 0.106
C4–H18 1.095 1.095 0.016
C4–H19 1.121 1.090 -0.783
O5–H20 0.951 0.960 0.517
C6–H21 1.082 1.088 0.228
C6–H22 1.099 1.088 -0.295
C8–H23 1.073 1.083 0.251
C9–H24 1.119 1.081 -1.173
C13–H25 1.060 1.080 0.737
C14–H26 1.076 1.082 0.192